Calculated positions (Å) and forces (eV/Å, ±0.009), a distorted molecule. Atoms in the order of the SMILES, hydrogens last

# FC(F)(F)ONC(=S)Nc1cccs1

Energy above the relaxed shape: 11.864 eV

atom x y z Fx Fy Fz
F1 0.923 -3.024 -3.119 -0.541 0.733 1.367
C2 0.746 -2.688 -1.850 -1.911 -2.160 -0.948
F3 -0.750 -2.510 -1.642 4.425 -1.597 -0.100
F4 1.545 -3.976 -1.192 -3.046 4.855 -1.033
O5 1.267 -1.462 -1.524 5.574 -13.047 8.447
N6 0.790 -0.480 -1.980 1.442 6.913 -13.951
C7 0.450 0.596 -1.381 -1.606 4.265 3.702
S8 0.463 2.076 -2.240 -0.237 -1.619 1.676
N9 0.091 0.237 -0.020 2.613 2.266 -10.768
C10 -0.190 1.062 0.848 -4.213 0.978 10.176
C11 -0.527 0.246 2.267 -0.668 22.664 -5.147
C12 -1.312 1.260 2.913 2.371 0.786 5.905
C13 -1.117 2.714 2.594 -3.043 -1.379 -1.697
S14 -0.932 2.629 0.797 1.826 -0.348 1.020
H15 1.655 -0.221 -2.802 -4.084 0.266 1.910
H16 0.193 -0.679 0.009 0.115 -4.890 1.791
H17 -0.576 -0.598 2.353 -0.463 -16.425 1.575
H18 -1.460 1.012 4.182 -0.176 0.772 -3.724
H19 -1.760 3.717 2.852 1.621 -3.032 -0.202